# Tautomers, calculated (gas phase, 298.15 K, ±1.8 kJ/mol)

| tautomer A | tautomer B | ΔH (A to B) (kJ/mol) | ΔG (A to B) (kJ/mol) | B at equilibrium (%) |
| --- | --- | --- | --- | --- |
| CCCOC(O)=NCO | CCCOC(=O)NCO | -81 | -83 | >99 |
| CCCOC(O)=NCOC | CCCOC(=O)NCOC | -75 | -77 | >99 |
| CCCOC(O)=NCS | CCCOC(=O)NCS | -80 | -82 | >99 |
| CCCOC(O)=NCc1ccccc1 | CCCOC(=O)NCc1ccccc1 | -83 | -82 | >99 |
| CCN=C(O)OC | CCNC(=O)OC | -82 | -84 | >99 |
| CCN=C(O)OCC | CCNC(=O)OCC | -81 | -82 | >99 |
| CCN=C(O)OCC#N | CCNC(=O)OCC#N | -82 | -84 | >99 |
| CCN=C(O)OCC(=O)O | CCNC(=O)OCC(=O)O | -80 | -83 | >99 |
| CCNC(=O)OC=C(O)O | CCNC(=O)OCC(=O)O | -104 | -107 | >99 |
| CCN=C(O)OC=C(O)O | CCNC(=O)OCC(=O)O | -175 | -178 | >99 |